# Isomers (computed, isolated molecules, 298.15 K, from a machine-learned potential, ±0.009 eV)

## C6H7NO

isomer           relative enthalpy (eV)
C=C(O)/C=C/CC#N  0.000
C=C(O)/C=C\CC#N  0.136

## C9H12N2O4

isomer                          relative enthalpy (eV)
CO[C@@](O)(/C=N/O)c1cccc(NO)c1  0.000
CO[C@@](O)(/C=N\O)c1cccc(NO)c1  0.109